## Calculated bond strengths of COCC(=O)Nc1cccc(C(C)C)c1 (gas phase, 298.15 K, ±0.6 kcal/mol)

| bond | radicals formed | bond dissociation enthalpy (kcal/mol) |
| --- | --- | --- |
| C-N | COCC([NH])=O + CC(C)c1c[c]ccc1 | 114.2 |
| C-H | COCC(=O)Nc1[c]ccc(C(C)C)c1 + [H] | 113.4 |
| C-H | COCC(=O)Nc1cc[c]c(C(C)C)c1 + [H] | 113.0 |
| C-H | COCC(=O)Nc1[c]c(C(C)C)ccc1 + [H] | 112.6 |
| C-H | COCC(=O)Nc1c[c]cc(C(C)C)c1 + [H] | 112.6 |
| C-H | [CH2]C(C)c1cccc(NC(=O)COC)c1 + [H] | 101.8 |
| C-C | COCC(=O)Nc1c[c]ccc1 + C[CH]C | 101.0 |
| N-H | COCC(=O)[N]c1cccc(C(C)C)c1 + [H] | 99.8 |
| C-H | [CH2]OCC(=O)Nc1cccc(C(C)C)c1 + [H] | 97.6 |
| C-H | CO[CH]C(=O)Nc1cccc(C(C)C)c1 + [H] | 89.0 |
| C-H | COCC(=O)Nc1cccc([C](C)C)c1 + [H] | 87.5 |
| C-N | COC[C]=O + CC(C)c1cccc([NH])c1 | 86.5 |
| C-C | [CH2]OC + CC(C)c1cccc(N[C]=O)c1 | 85.4 |
| C-O | [CH3] + CC(C)c1cccc(NC(=O)C[O])c1 | 83.7 |
| C-O | C[O] + [CH2]C(=O)Nc1cccc(C(C)C)c1 | 83.3 |
| C-C | C[CH]c1cccc(NC(=O)COC)c1 + [CH3] | 76.7 |